Geometry of C=CN1CC[C@@H](NC(=O)N[C@H]2Cc3occc3CN2)C1, C14H20N4O2, computed (isolated molecules, Å, at the energy minimum)

Rotational constants (GHz): 0.427, 0.361, 0.276

40
C=CN1CC[C@@H](NC(=O)N[C@H]2Cc3occc3CN2)C1 C14H20N4O2
C -0.08 2.69 0.78
H -4.22 1.36 -0.45
H 1.19 0.82 3.20
C -1.32 1.90 0.74
C 1.73 -0.66 -2.00
H 2.23 -1.06 -2.88
C -0.82 -2.43 -0.01
H 1.93 -1.96 -0.25
H 1.85 2.40 1.70
H 3.42 0.58 -1.99
H -1.59 -0.29 -1.53
N 2.71 0.21 -1.37
N 1.46 0.78 0.51
C 0.40 0.04 -2.41
H -1.02 -1.60 -2.59
N 0.44 1.24 2.67
C -3.32 1.26 0.13
H -1.12 0.10 3.44
H -3.50 -0.44 1.47
C 1.28 -1.84 -1.11
H -1.86 -2.16 0.08
H -1.01 -4.18 1.13
C 2.48 1.09 -0.34
C -0.64 0.26 2.47
C -0.71 -0.85 -1.85
H -0.27 -0.71 2.13
H 0.79 0.07 0.23
H 0.69 -3.84 0.49
O -2.35 2.19 -0.11
H 0.33 0.16 -3.49
H 0.36 1.03 -1.96
C -1.61 0.81 1.49
C -0.35 -3.55 0.56
C 0.98 1.80 1.45
H 0.26 2.98 -0.21
N -0.07 -1.49 -0.70
O 3.20 2.07 -0.18
C -2.93 0.39 1.09
H 1.28 -2.78 -1.68
H -0.21 3.60 1.37